Calculated electron affinities of radicals (gas phase, 298.15 K, machine-learned potential, ±2 kJ/mol)

radical	anion	electron affinity (kJ/mol)
COCCC(Cl)c1ccc([NH])cc1	COCCC(Cl)c1ccc([NH-])cc1	191
CN(C)C(=O)[CH]c1ccc(Cl)cc1	CN(C)C(=O)[CH-]c1ccc(Cl)cc1	198
[C]#Cc1ccnc(CC)n1	[C-]#Cc1ccnc(CC)n1	357
CP(C)(=O)c1ccc(C[O])cc1	CP(C)(=O)c1ccc(C[O-])cc1	234
CCCN(C)C(=O)[CH]N(C)C	CCCN(C)C(=O)[CH-]N(C)C	101
[CH2]C(=O)OC1CC(C)CCC1=O	[CH2-]C(=O)OC1CC(C)CCC1=O	203
CC(=O)O[C]1CC(C)CCC1=O	CC(=O)O[C-]1CC(C)CCC1=O	191
CC(=O)OC1CC(C)C[CH]C1=O	CC(=O)OC1CC(C)C[CH-]C1=O	189